Computed bond strengths (isolated molecules, 298.15 K, some bonds left out, from a machine-learned potential, ±0.5 kcal/mol)

COC1COC(CO)C1

{"bond": "C-O", "radicals_formed": "methyl radical ([CH3]) + [O]C1COC(CO)C1", "bond_dissociation_enthalpy_kcal_per_mol": 84.1}
{"bond": "C-O", "radicals_formed": "methoxy radical (C[O]) + OCC1C[CH]CO1", "bond_dissociation_enthalpy_kcal_per_mol": 85.8}
{"bond": "C-C", "radicals_formed": "COC1C[CH]OC1 + [CH2]O", "bond_dissociation_enthalpy_kcal_per_mol": 86.1}
{"bond": "C-O", "radicals_formed": "[CH2]C1CC(OC)CO1 + hydroxyl radical ([OH])", "bond_dissociation_enthalpy_kcal_per_mol": 97.2}
{"bond": "C-H", "radicals_formed": "[CH2]OC1COC(CO)C1 + hydrogen atom ([H])", "bond_dissociation_enthalpy_kcal_per_mol": 96.3}
{"bond": "C-H", "radicals_formed": "CO[C]1COC(CO)C1 + hydrogen atom ([H])", "bond_dissociation_enthalpy_kcal_per_mol": 96.6}
{"bond": "C-H", "radicals_formed": "COC1[CH]OC(CO)C1 + hydrogen atom ([H])", "bond_dissociation_enthalpy_kcal_per_mol": 94.0}
{"bond": "C-H", "radicals_formed": "COC1CO[C](CO)C1 + hydrogen atom ([H])", "bond_dissociation_enthalpy_kcal_per_mol": 94.3}
{"bond": "C-H", "radicals_formed": "COC1COC([CH]O)C1 + hydrogen atom ([H])", "bond_dissociation_enthalpy_kcal_per_mol": 94.1}
{"bond": "O-H", "radicals_formed": "COC1COC(C[O])C1 + hydrogen atom ([H])", "bond_dissociation_enthalpy_kcal_per_mol": 107.4}
{"bond": "C-H", "radicals_formed": "COC1[CH]C(CO)OC1 + hydrogen atom ([H])", "bond_dissociation_enthalpy_kcal_per_mol": 99.6}

COC1COC(Cl)C1

{"bond": "C-O", "radicals_formed": "methyl radical ([CH3]) + [O]C1COC(Cl)C1", "bond_dissociation_enthalpy_kcal_per_mol": 84.4}
{"bond": "C-O", "radicals_formed": "methoxy radical (C[O]) + ClC1C[CH]CO1", "bond_dissociation_enthalpy_kcal_per_mol": 84.6}
{"bond": "C-Cl", "radicals_formed": "COC1C[CH]OC1 + chlorine atom ([Cl])", "bond_dissociation_enthalpy_kcal_per_mol": 83.9}
{"bond": "C-H", "radicals_formed": "[CH2]OC1COC(Cl)C1 + hydrogen atom ([H])", "bond_dissociation_enthalpy_kcal_per_mol": 96.1}
{"bond": "C-H", "radicals_formed": "CO[C]1COC(Cl)C1 + hydrogen atom ([H])", "bond_dissociation_enthalpy_kcal_per_mol": 96.1}
{"bond": "C-H", "radicals_formed": "COC1[CH]OC(Cl)C1 + hydrogen atom ([H])", "bond_dissociation_enthalpy_kcal_per_mol": 96.7}
{"bond": "C-H", "radicals_formed": "COC1CO[C](Cl)C1 + hydrogen atom ([H])", "bond_dissociation_enthalpy_kcal_per_mol": 96.7}
{"bond": "C-H", "radicals_formed": "COC1[CH]C(Cl)OC1 + hydrogen atom ([H])", "bond_dissociation_enthalpy_kcal_per_mol": 99.4}

COC1COC(O)C1

{"bond": "C-O", "radicals_formed": "methyl radical ([CH3]) + [O]C1COC(O)C1", "bond_dissociation_enthalpy_kcal_per_mol": 83.8}
{"bond": "C-O", "radicals_formed": "methoxy radical (C[O]) + OC1C[CH]CO1", "bond_dissociation_enthalpy_kcal_per_mol": 85.3}
{"bond": "C-O", "radicals_formed": "COC1C[CH]OC1 + hydroxyl radical ([OH])", "bond_dissociation_enthalpy_kcal_per_mol": 99.8}
{"bond": "C-H", "radicals_formed": "[CH2]OC1COC(O)C1 + hydrogen atom ([H])", "bond_dissociation_enthalpy_kcal_per_mol": 96.3}
{"bond": "C-H", "radicals_formed": "CO[C]1COC(O)C1 + hydrogen atom ([H])", "bond_dissociation_enthalpy_kcal_per_mol": 96.7}
{"bond": "C-H", "radicals_formed": "COC1[CH]OC(O)C1 + hydrogen atom ([H])", "bond_dissociation_enthalpy_kcal_per_mol": 93.1}
{"bond": "C-H", "radicals_formed": "COC1CO[C](O)C1 + hydrogen atom ([H])", "bond_dissociation_enthalpy_kcal_per_mol": 97.2}
{"bond": "O-H", "radicals_formed": "COC1COC([O])C1 + hydrogen atom ([H])", "bond_dissociation_enthalpy_kcal_per_mol": 106.9}
{"bond": "C-H", "radicals_formed": "COC1[CH]C(O)OC1 + hydrogen atom ([H])", "bond_dissociation_enthalpy_kcal_per_mol": 101.9}

COC1COC(OC)C1

{"bond": "C-O", "radicals_formed": "methyl radical ([CH3]) + COC1CC([O])CO1", "bond_dissociation_enthalpy_kcal_per_mol": 83.6}
{"bond": "C-O", "radicals_formed": "methoxy radical (C[O]) + COC1C[CH]CO1", "bond_dissociation_enthalpy_kcal_per_mol": 84.7}
{"bond": "C-O", "radicals_formed": "COC1C[CH]OC1 + methoxy radical (C[O])", "bond_dissociation_enthalpy_kcal_per_mol": 90.3}
{"bond": "C-O", "radicals_formed": "COC1COC([O])C1 + methyl radical ([CH3])", "bond_dissociation_enthalpy_kcal_per_mol": 84.6}
{"bond": "C-H", "radicals_formed": "[CH2]OC1COC(OC)C1 + hydrogen atom ([H])", "bond_dissociation_enthalpy_kcal_per_mol": 96.0}
{"bond": "C-H", "radicals_formed": "CO[C]1COC(OC)C1 + hydrogen atom ([H])", "bond_dissociation_enthalpy_kcal_per_mol": 96.1}
{"bond": "C-H", "radicals_formed": "COC1[CH]OC(OC)C1 + hydrogen atom ([H])", "bond_dissociation_enthalpy_kcal_per_mol": 94.8}
{"bond": "C-H", "radicals_formed": "CO[C]1CC(OC)CO1 + hydrogen atom ([H])", "bond_dissociation_enthalpy_kcal_per_mol": 97.1}
{"bond": "C-H", "radicals_formed": "[CH2]OC1CC(OC)CO1 + hydrogen atom ([H])", "bond_dissociation_enthalpy_kcal_per_mol": 97.0}
{"bond": "C-H", "radicals_formed": "COC1[CH]C(OC)OC1 + hydrogen atom ([H])", "bond_dissociation_enthalpy_kcal_per_mol": 101.7}

COC1COC(SC)C1

{"bond": "C-O", "radicals_formed": "methyl radical ([CH3]) + CSC1CC([O])CO1", "bond_dissociation_enthalpy_kcal_per_mol": 83.6}
{"bond": "C-O", "radicals_formed": "methoxy radical (C[O]) + CSC1C[CH]CO1", "bond_dissociation_enthalpy_kcal_per_mol": 84.7}
{"bond": "C-S", "radicals_formed": "COC1C[CH]OC1 + C[S]", "bond_dissociation_enthalpy_kcal_per_mol": 70.9}
{"bond": "C-S", "radicals_formed": "COC1COC([S])C1 + methyl radical ([CH3])", "bond_dissociation_enthalpy_kcal_per_mol": 75.2}
{"bond": "C-H", "radicals_formed": "[CH2]OC1COC(SC)C1 + hydrogen atom ([H])", "bond_dissociation_enthalpy_kcal_per_mol": 96.0}
{"bond": "C-H", "radicals_formed": "CO[C]1COC(SC)C1 + hydrogen atom ([H])", "bond_dissociation_enthalpy_kcal_per_mol": 96.2}
{"bond": "C-H", "radicals_formed": "COC1[CH]OC(SC)C1 + hydrogen atom ([H])", "bond_dissociation_enthalpy_kcal_per_mol": 95.5}
{"bond": "C-H", "radicals_formed": "COC1CO[C](SC)C1 + hydrogen atom ([H])", "bond_dissociation_enthalpy_kcal_per_mol": 92.2}
{"bond": "C-H", "radicals_formed": "[CH2]SC1CC(OC)CO1 + hydrogen atom ([H])", "bond_dissociation_enthalpy_kcal_per_mol": 94.6}
{"bond": "C-H", "radicals_formed": "COC1[CH]C(SC)OC1 + hydrogen atom ([H])", "bond_dissociation_enthalpy_kcal_per_mol": 98.8}

COOC1CC(O)CO1

{"bond": "C-O", "radicals_formed": "methyl radical ([CH3]) + [O]OC1CC(O)CO1", "bond_dissociation_enthalpy_kcal_per_mol": 69.3}
{"bond": "O-O", "radicals_formed": "methoxy radical (C[O]) + [O]C1CC(O)CO1", "bond_dissociation_enthalpy_kcal_per_mol": 39.1}
{"bond": "C-O", "radicals_formed": "CO[O] + OC1C[CH]OC1", "bond_dissociation_enthalpy_kcal_per_mol": 72.8}
{"bond": "C-O", "radicals_formed": "COOC1C[CH]CO1 + hydroxyl radical ([OH])", "bond_dissociation_enthalpy_kcal_per_mol": 95.1}
{"bond": "C-H", "radicals_formed": "COOC1[CH]C(O)CO1 + hydrogen atom ([H])", "bond_dissociation_enthalpy_kcal_per_mol": 101.1}
{"bond": "C-H", "radicals_formed": "COOC1C[C](O)CO1 + hydrogen atom ([H])", "bond_dissociation_enthalpy_kcal_per_mol": 97.4}
{"bond": "O-H", "radicals_formed": "COOC1CC([O])CO1 + hydrogen atom ([H])", "bond_dissociation_enthalpy_kcal_per_mol": 107.1}
{"bond": "C-H", "radicals_formed": "COOC1CC(O)[CH]O1 + hydrogen atom ([H])", "bond_dissociation_enthalpy_kcal_per_mol": 94.8}

COOC1CCCO1

{"bond": "C-O", "radicals_formed": "methyl radical ([CH3]) + [O]OC1CCCO1", "bond_dissociation_enthalpy_kcal_per_mol": 68.6}
{"bond": "O-O", "radicals_formed": "methoxy radical (C[O]) + [O]C1CCCO1", "bond_dissociation_enthalpy_kcal_per_mol": 38.7}
{"bond": "C-O", "radicals_formed": "CO[O] + [CH]1CCCO1", "bond_dissociation_enthalpy_kcal_per_mol": 72.7}
{"bond": "C-H", "radicals_formed": "COOC1[CH]CCO1 + hydrogen atom ([H])", "bond_dissociation_enthalpy_kcal_per_mol": 99.1}
{"bond": "C-H", "radicals_formed": "COOC1C[CH]CO1 + hydrogen atom ([H])", "bond_dissociation_enthalpy_kcal_per_mol": 98.5}
{"bond": "C-H", "radicals_formed": "COOC1CC[CH]O1 + hydrogen atom ([H])", "bond_dissociation_enthalpy_kcal_per_mol": 95.1}

CS(=O)(=O)C1CCOC1

{"bond": "C-S", "radicals_formed": "methyl radical ([CH3]) + O=[S](=O)C1CCOC1", "bond_dissociation_enthalpy_kcal_per_mol": 72.1}
{"bond": "C-S", "radicals_formed": "C[S](=O)=O + [CH]1CCOC1", "bond_dissociation_enthalpy_kcal_per_mol": 70.7}
{"bond": "C-H", "radicals_formed": "[CH2]S(=O)(=O)C1CCOC1 + hydrogen atom ([H])", "bond_dissociation_enthalpy_kcal_per_mol": 103.9}
{"bond": "C-H", "radicals_formed": "CS(=O)(=O)[C]1CCOC1 + hydrogen atom ([H])", "bond_dissociation_enthalpy_kcal_per_mol": 98.5}
{"bond": "C-H", "radicals_formed": "CS(=O)(=O)C1[CH]COC1 + hydrogen atom ([H])", "bond_dissociation_enthalpy_kcal_per_mol": 97.1}
{"bond": "C-H", "radicals_formed": "CS(=O)(=O)C1C[CH]OC1 + hydrogen atom ([H])", "bond_dissociation_enthalpy_kcal_per_mol": 94.3}
{"bond": "C-H", "radicals_formed": "CS(=O)(=O)C1[CH]OCC1 + hydrogen atom ([H])", "bond_dissociation_enthalpy_kcal_per_mol": 93.1}